Geometry (computed, isolated molecules, Å, at the energy minimum)

24
C9H13NO
C -0.231 -0.110 0.012
C -0.615 -2.277 -1.223
H 0.419 -2.577 -1.159
C -1.955 1.836 -0.115
H 3.406 -0.833 1.725
C -1.004 -1.008 -0.636
C -0.816 1.143 0.571
C -0.583 2.451 -0.143
H -0.046 2.407 -1.079
H -1.236 -4.002 -2.276
H -2.324 1.412 -1.036
H 1.703 1.494 1.255
C 1.229 -0.327 0.245
C -1.516 -3.055 -1.840
C 1.857 0.425 1.414
H -0.816 1.211 1.652
H 3.782 0.425 0.805
H -2.706 2.301 0.505
O 1.911 -1.065 -0.440
H -2.060 -0.772 -0.717
H -2.552 -2.754 -1.923
H 1.292 0.176 2.316
N 3.262 0.165 1.634
H -0.402 3.333 0.452
SMILES: C=C/C=C(\C(=O)CN)C1CC1

21
C9H7N3O2
H 3.044 -0.753 -1.387
O -1.623 0.064 1.685
H 1.763 3.134 -1.673
O -2.770 1.542 0.540
C 0.410 -2.600 2.761
C 0.929 -0.521 -1.099
N 2.518 1.226 -1.551
H 0.752 -1.574 -0.933
C -0.117 0.393 -1.056
C 0.186 1.735 -1.265
H -2.195 0.333 -1.582
C -1.542 -0.037 -0.795
H -0.656 -0.898 3.614
N -0.835 -1.071 1.550
N 1.081 -3.539 2.852
H -1.607 -1.120 -0.745
C -2.055 0.592 0.476
C 1.505 2.096 -1.506
C -0.416 -1.433 2.703
H -0.590 2.489 -1.239
C 2.216 -0.058 -1.350
SMILES: N#C/C=N/OC(=O)Cc1ccncc1

28
C7H17N3S
H 2.232 0.276 -1.107
S 0.122 2.172 -2.499
H -2.424 1.148 -1.720
C 1.895 -0.752 -1.049
H -1.897 -1.050 -0.221
C -0.605 1.979 -0.815
C 0.757 -2.366 0.257
H 1.419 -0.134 2.495
H -2.458 1.315 0.037
H -0.782 -1.121 2.049
H 0.236 -2.583 1.186
C -0.021 -0.051 0.324
H -0.830 -0.690 -1.582
N 1.131 -0.962 0.173
H 0.656 1.818 0.831
N 0.387 1.313 -0.001
C -0.475 -0.104 1.788
H 1.323 -0.982 -1.960
N 0.589 0.430 2.629
H 2.761 -1.412 -1.023
H -0.934 2.773 -3.065
H 1.663 -2.969 0.237
C -1.826 1.061 -0.816
H -1.355 0.533 1.893
H -0.821 2.975 -0.439
H 0.335 0.393 3.605
C -1.202 -0.317 -0.627
H 0.122 -2.690 -0.580
SMILES: CN(C)[C@]1(CN)CC[C@H](S)N1

25
C6H13ClN2O3
H 2.433 -0.856 1.566
O -1.495 -0.875 0.070
C -1.464 -0.498 -1.278
H -1.816 -1.325 -1.887
H -1.815 2.695 1.973
C -0.032 -0.094 -1.622
H 3.776 -0.212 0.600
C 2.847 -0.771 0.557
H 0.061 0.991 -1.536
H -0.142 -1.237 1.513
O -0.880 0.893 2.397
C -0.257 -0.540 0.682
H 1.355 -0.405 -3.060
H 0.886 -1.779 -0.655
H -0.135 -0.169 -3.650
H 3.042 -1.774 0.170
H -2.732 1.235 1.529
C -2.059 1.674 2.265
N -0.244 0.829 1.123
N 0.379 -0.630 -2.909
H -2.523 1.669 3.248
C 0.741 -0.709 -0.469
Cl -2.620 0.842 -1.612
H 0.718 1.107 1.290
O 1.976 -0.061 -0.304
SMILES: CON[C@H]1O[C@@H](Cl)[C@H](N)[C@H]1OC

23
C11H10O2
H 1.962 -2.072 0.899
H 0.559 -0.768 1.928
C 0.772 2.994 -1.771
C -0.356 -0.810 1.355
H -3.685 -0.263 1.764
O 3.370 0.046 1.153
C -1.562 -0.485 1.976
C -2.747 -0.879 -0.072
H -1.530 -1.490 -1.745
H -3.670 -0.909 -0.633
O 0.756 -1.506 -0.702
C -0.360 -1.170 0.012
H -1.553 -0.204 3.020
H -0.295 2.805 -1.870
C -2.757 -0.516 1.274
H 1.201 3.071 -2.768
H 0.915 3.944 -1.260
C 1.985 -1.484 -0.020
C 1.935 1.014 -0.421
C -1.557 -1.205 -0.703
C 1.408 1.911 -1.036
H 2.709 -1.934 -0.699
C 2.500 -0.090 0.319
SMILES: CC#CC(=O)COc1ccccc1

18
C5H7NO4S
O -1.479 0.154 4.531
C -2.016 -0.469 2.382
O -1.422 -1.007 1.255
S 1.520 -0.682 -2.827
H 2.895 0.520 -4.310
H 1.571 1.548 -3.739
O 0.160 -0.530 3.276
O -0.736 1.078 0.733
C -0.740 -0.098 0.483
H 0.740 1.030 -1.305
H -0.189 -1.842 -0.718
H -2.448 0.512 2.213
H 2.981 1.230 -2.690
C 2.314 0.815 -3.440
H -2.737 -1.179 2.768
N -1.005 -0.267 3.490
C 0.666 -0.039 -1.473
C -0.075 -0.773 -0.628
SMILES: CS/C=C/C(=O)OC[N+](=O)[O-]